**Geometry, computed (gas phase, Å, at the energy minimum)**

16
C7H6N2O
C 0.4618 0.7573 -0.5695
H -0.7421 -0.9532 -0.2177
C -0.0521 -0.4398 -2.6038
C -0.6041 0.1618 1.6358
H 0.1526 0.7000 2.2057
C -1.7406 1.0483 1.3913
O 1.5869 -1.4880 1.7229
H -0.9249 -0.6757 2.2519
H 1.6348 -1.7224 -0.2782
H 0.8654 1.6414 -0.0912
C 0.4539 0.7025 -1.9067
C -0.0082 -0.3510 0.3264
N -0.4556 -1.3832 -3.1419
C 1.1723 -1.2697 0.6144
N -2.6285 1.7534 1.1670
H 0.8283 1.5183 -2.5063

Structure: N#C/C=C\[C@@H](C=O)CC#N